Computed geometry (gas phase, Å, at the energy minimum)

**O=C(O)[C@@H](C[N+](=O)[O-])c1ccncc1, C8H8N2O4**

22
O=C(O)[C@@H](C[N+](=O)[O-])c1ccncc1 C8H8N2O4
O -2.134 0.067 -1.510
C -1.023 -0.392 -1.563
O -0.708 -1.513 -2.222
C 0.176 0.189 -0.844
C 0.021 1.689 -0.708
N 0.025 2.380 -2.040
O 0.165 1.699 -3.043
O -0.107 3.590 -2.015
C 0.290 -0.429 0.534
C -0.781 -0.423 1.424
C -0.606 -0.980 2.684
N 0.537 -1.529 3.104
C 1.554 -1.532 2.242
C 1.482 -1.001 0.959
H -1.523 -1.840 -2.626
H 1.068 -0.048 -1.418
H 0.837 2.132 -0.144
H -0.924 1.959 -0.246
H -1.739 -0.007 1.141
H -1.425 -0.989 3.392
H 2.474 -1.982 2.592
H 2.343 -1.040 0.305

Rotational constants (GHz): 1.258, 0.427, 0.385

**Nc1ccc([C@@H]2COC(=O)[C@H]2c2ccco2)cc1, C14H13NO3**

31
Nc1ccc([C@@H]2COC(=O)[C@H]2c2ccco2)cc1 C14H13NO3
N 1.247 -3.481 2.998
C 0.858 -2.285 2.393
C -0.496 -1.968 2.252
C -0.883 -0.810 1.594
C 0.059 0.070 1.058
C -0.346 1.307 0.311
C -1.314 2.233 1.042
O -1.958 3.008 0.018
C -1.884 2.370 -1.176
O -2.374 2.806 -2.172
C -1.113 1.063 -0.996
C -0.284 0.692 -2.161
C -0.281 -0.369 -3.004
C 0.790 -0.146 -3.928
C 1.353 1.032 -3.570
O 0.715 1.560 -2.490
C 1.406 -0.256 1.202
C 1.805 -1.414 1.857
H 0.588 -3.843 3.667
H 2.182 -3.475 3.368
H -1.245 -2.637 2.654
H -1.941 -0.600 1.498
H 0.549 1.879 0.060
H -0.820 2.923 1.720
H -2.076 1.675 1.588
H -1.859 0.277 -0.845
H -0.960 -1.203 -2.972
H 1.096 -0.775 -4.745
H 2.171 1.609 -3.958
H 2.158 0.404 0.789
H 2.858 -1.646 1.947

Rotational constants (GHz): 0.659, 0.286, 0.224

**C#Cc1ccc(C(F)(F)F)nn1, C7H3F3N2**

15
C#Cc1ccc(C(F)(F)F)nn1 C7H3F3N2
C -3.331 -1.130 -1.981
C -2.379 -0.766 -1.339
C -1.221 -0.349 -0.609
C 0.056 -0.758 -1.004
C 1.124 -0.308 -0.263
C 0.821 0.516 0.815
C 1.898 1.087 1.707
F 1.900 2.417 1.676
F 3.108 0.673 1.310
F 1.738 0.707 2.971
N -0.411 0.875 1.159
N -1.442 0.447 0.451
H -4.183 -1.441 -2.534
H 0.178 -1.400 -1.863
H 2.143 -0.571 -0.496

Rotational constants (GHz): 2.918, 0.494, 0.456

**C=COB(O)[C@@H](N(c1cscn1)c1ccsn1)[N+](=O)[O-], C9H9BN4O4S2**

29
C=COB(O)[C@@H](N(c1cscn1)c1ccsn1)[N+](=O)[O-] C9H9BN4O4S2
C -3.094 2.361 0.273
C -2.219 1.367 0.338
O -1.945 0.756 1.539
B -1.246 -0.401 1.681
O -1.061 -0.915 2.914
C -0.665 -1.212 0.427
N 0.305 -0.486 -0.311
C 1.110 0.469 0.333
C 1.711 0.299 1.549
S 2.474 1.754 2.010
C 1.972 2.469 0.532
N 1.263 1.705 -0.246
C 0.614 -0.927 -1.598
C 1.662 -0.405 -2.410
C 1.680 -1.068 -3.602
S 0.452 -2.241 -3.626
N -0.103 -1.903 -2.114
N -0.131 -2.560 0.912
O -0.973 -3.399 1.169
O 1.075 -2.690 1.032
H -3.284 2.834 -0.676
H -3.617 2.706 1.152
H -1.664 1.004 -0.516
H -1.477 -0.386 3.599
H -1.476 -1.514 -0.238
H 1.748 -0.594 2.147
H 2.224 3.490 0.294
H 2.320 0.399 -2.131
H 2.347 -0.913 -4.434

Rotational constants (GHz): 0.353, 0.248, 0.216

**c1ccc2nnc(OC[C@@H]3C[C@@H]4CCCCC[C@@H]4CCO3)cc2c1, C20H26N2O2**

50
c1ccc2nnc(OC[C@@H]3C[C@@H]4CCCCC[C@@H]4CCO3)cc2c1 C20H26N2O2
C 1.318 -0.147 7.375
C 0.484 -1.221 7.796
C -0.342 -1.845 6.907
C -0.369 -1.420 5.551
N -1.203 -2.072 4.710
N -1.265 -1.717 3.450
C -0.503 -0.707 2.996
O -0.597 -0.378 1.697
C -1.528 -1.121 0.899
C -1.480 -0.578 -0.515
C -0.078 -0.617 -1.104
C 0.010 -0.260 -2.589
C 1.475 -0.339 -3.043
C 1.648 -0.830 -4.480
C 1.252 0.163 -5.567
C -0.141 0.771 -5.418
C -0.253 1.721 -4.224
C -0.674 1.091 -2.894
C -0.455 2.111 -1.774
C -1.257 1.824 -0.485
O -2.111 0.694 -0.586
C 0.376 0.012 3.785
C 0.459 -0.349 5.128
C 1.311 0.281 6.079
H 1.964 0.332 8.096
H 0.511 -1.538 8.829
H -0.987 -2.663 7.193
H -2.531 -1.008 1.309
H -1.262 -2.178 0.915
H -2.122 -1.240 -1.105
H 0.585 0.031 -0.526
H 0.303 -1.632 -0.966
H -0.537 -1.034 -3.139
H 1.999 -1.037 -2.387
H 1.968 0.629 -2.908
H 1.059 -1.745 -4.597
H 2.690 -1.114 -4.637
H 1.976 0.982 -5.581
H 1.330 -0.335 -6.536
H -0.366 1.325 -6.330
H -0.895 -0.019 -5.346
H -0.979 2.506 -4.449
H 0.707 2.233 -4.099
H -1.747 0.897 -2.950
H -0.735 3.095 -2.153
H 0.614 2.165 -1.547
H -1.934 2.650 -0.281
H -0.595 1.720 0.375
H 0.965 0.814 3.364
H 1.943 1.097 5.757

Rotational constants (GHz): 0.721, 0.082, 0.082

**c1ccc2nnc(OC[C@@H]3C[C@H]4CCCCC[C@H]4CCO3)cc2c1, C20H26N2O2**

50
c1ccc2nnc(OC[C@@H]3C[C@H]4CCCCC[C@H]4CCO3)cc2c1 C20H26N2O2
C -5.524 5.265 -0.357
C -6.077 4.248 -1.186
C -5.556 2.987 -1.172
C -4.453 2.688 -0.328
N -3.975 1.424 -0.349
N -2.955 1.100 0.408
C -2.385 2.022 1.205
O -1.347 1.654 1.973
C -0.878 0.309 1.868
C -0.031 0.064 0.638
C 0.384 -1.428 0.603
C 1.898 -1.653 0.645
C 2.169 -3.085 1.112
C 3.622 -3.557 1.017
C 3.947 -4.222 -0.317
C 3.949 -3.289 -1.522
C 2.698 -2.428 -1.692
C 2.592 -1.272 -0.685
C 1.910 -0.083 -1.364
C 1.725 1.159 -0.506
O 1.084 0.928 0.737
C -2.813 3.334 1.290
C -3.896 3.700 0.496
C -4.464 5.005 0.462
H -5.955 6.256 -0.382
H -6.914 4.485 -1.826
H -5.953 2.192 -1.787
H -0.263 0.167 2.756
H -1.717 -0.384 1.880
H -0.619 0.321 -0.247
H -0.053 -1.934 1.469
H -0.042 -1.916 -0.276
H 2.299 -0.985 1.409
H 1.538 -3.784 0.554
H 1.834 -3.149 2.150
H 3.810 -4.281 1.812
H 4.302 -2.719 1.200
H 4.923 -4.709 -0.254
H 3.215 -5.018 -0.483
H 4.094 -3.891 -2.422
H 4.812 -2.620 -1.458
H 1.797 -3.049 -1.653
H 2.723 -2.001 -2.698
H 3.615 -0.965 -0.441
H 2.500 0.214 -2.234
H 0.942 -0.405 -1.758
H 2.692 1.595 -0.254
H 1.156 1.903 -1.078
H -2.317 4.030 1.952
H -4.042 5.778 1.091

Rotational constants (GHz): 0.750, 0.086, 0.084